Distorted molecules, calculated positions (Å) and forces (kJ/mol/Å, ±0.9). Atoms in the order of the SMILES, hydrogens last

## CS[C@@H](Br)CO

Energy above the relaxed shape: 132.9 kJ/mol

13
positions, forces
C -0.302 -0.479 -1.851 -775.0 325.3 102.1
S -0.844 -1.290 -0.383 50.2 44.7 243.3
C 0.321 -0.535 0.925 -6.3 -82.9 -220.2
Br 2.163 -1.063 0.480 -11.2 -2.1 19.5
C 0.321 0.951 1.046 -221.9 -91.5 -69.1
O -0.956 1.377 1.499 -40.5 -70.5 -138.7
H 0.617 -0.612 -1.967 756.1 -127.4 -122.6
H -0.473 0.724 -1.745 -7.2 -290.4 -85.0
H -0.911 -1.082 -2.573 51.7 133.3 0.4
H 0.083 -0.919 1.874 -35.1 -98.8 87.4
H 0.633 1.364 0.126 28.2 92.6 -92.2
H 0.958 1.150 1.808 214.4 98.2 196.4
H -1.539 0.887 0.872 -3.6 69.5 78.9

Bond to hydrogen, length, relaxed length, force on H away from its neighbour:
C1–H7 0.936 1.087 775.8
C1–H8 1.220 1.087 -292.8
C1–H9 1.121 1.087 -100.1
C3–H10 1.051 1.087 123.0
C5–H11 1.056 1.094 124.9
C5–H12 1.013 1.087 301.9
O6–H13 0.986 0.964 -82.5

## N[C@@H](COc1ccccc1)c1ccco1

Energy above the relaxed shape: 622.4 kJ/mol

28
positions, forces
N 1.221 0.538 2.188 -54.6 -261.9 156.4
C 1.521 0.654 0.764 -630.0 474.8 71.3
C 0.205 0.156 0.000 242.8 156.0 180.2
O 0.121 -1.180 0.273 -198.8 -277.5 -98.7
C -1.029 -1.859 -0.268 375.4 -247.1 282.9
C -1.125 -3.335 0.089 417.9 720.2 61.0
C -1.996 -3.945 -0.576 -219.0 -827.6 92.4
C -2.980 -3.308 -1.256 -509.4 -1346.4 -43.3
C -3.018 -2.151 -1.518 11.4 1520.5 -510.0
C -1.875 -1.368 -1.136 -248.0 432.8 -36.1
C 1.686 2.219 0.314 -73.6 -940.0 307.7
C 1.386 3.176 1.115 -71.2 603.8 350.2
C 1.931 4.361 0.277 -96.7 -555.2 34.6
C 2.402 3.776 -0.827 3.9 -116.7 24.8
O 2.300 2.348 -0.815 29.8 353.7 -94.2
H 0.884 -0.519 2.403 103.4 314.9 -81.6
H 2.028 0.685 2.828 -59.3 -10.5 -98.8
H 2.247 0.079 0.508 483.8 -312.1 -205.8
H 0.341 0.481 -1.006 -21.6 -40.1 -114.9
H -0.606 0.655 0.466 -87.3 79.1 21.8
H -0.356 -3.744 0.636 130.4 -82.3 122.2
H -1.972 -5.159 -0.282 -70.1 305.2 -139.8
H -3.865 -3.928 -1.627 131.5 41.3 51.5
H -3.709 -1.496 -2.283 107.9 -223.8 217.9
H -1.986 -0.221 -1.219 60.6 -192.5 -37.4
H 0.915 3.263 2.318 150.0 -68.2 -417.4
H 1.943 5.328 0.462 -6.9 403.2 86.6
H 2.822 4.122 -1.689 97.4 96.3 -183.3

Bond to hydrogen, length, relaxed length, force on H away from its neighbour:
N1–H16 1.130 1.012 -340.9
N1–H17 1.040 1.011 -108.3
C2–H18 0.961 1.097 607.1
C3–H19 1.066 1.093 93.5
C3–H20 1.060 1.093 113.6
C6–H21 1.029 1.081 195.2
C7–H22 1.249 1.080 -330.8
C8–H23 1.142 1.080 -141.0
C9–H24 1.221 1.081 -317.5
C10–H25 1.155 1.079 -194.2
C12–H26 1.295 1.075 -446.9
C13–H27 0.985 1.075 412.2
C14–H28 1.019 1.074 227.8